Computed positions (Å) and forces (eV/Å, ±0.009), distorted molecules. Atoms in the order of the SMILES, hydrogens last

O=C(O)[C@@H](Cc1ccccc1)C[N+](=O)[O-]

Energy above the relaxed shape: 2.581 eV

atom x y z Fx Fy Fz
O1 3.278 1.321 1.013 -0.126 -1.035 0.589
C2 2.558 0.402 1.340 -1.225 1.019 -0.422
O3 2.585 -0.256 2.518 0.683 0.489 -0.406
C4 1.310 -0.021 0.542 1.769 0.880 0.409
C5 0.110 0.684 1.067 -2.470 3.034 -0.161
C6 -1.230 0.249 0.358 2.247 2.046 -0.191
C7 -1.736 -0.979 0.679 -0.504 2.473 -1.999
C8 -2.801 -1.419 0.018 -5.796 -3.129 -3.606
C9 -3.539 -0.735 -1.072 8.976 5.094 4.104
C10 -2.909 0.616 -1.431 1.293 -6.225 5.609
C11 -1.782 1.054 -0.647 -2.978 -4.103 -0.338
C12 1.523 0.339 -0.896 1.600 -3.643 0.260
N13 2.759 -0.541 -1.447 -1.939 3.578 -2.087
O14 3.070 -0.209 -2.597 -0.054 -0.539 0.627
O15 3.295 -1.346 -0.776 0.874 -1.747 1.515
H16 3.330 0.143 2.985 0.067 -0.162 0.297
H17 1.250 -1.064 0.732 -0.349 -1.074 -0.408
H18 -0.072 0.607 2.144 0.469 -0.413 -0.127
H19 0.251 1.841 0.912 -0.252 -2.033 0.119
H20 -1.241 -1.550 1.318 1.813 -2.450 2.908
H21 -3.258 -2.479 0.194 1.114 1.923 0.134
H22 -4.351 -1.038 -1.506 -4.365 -1.995 -2.278
H23 -3.452 1.183 -2.016 -2.052 3.068 -3.239
H24 -1.423 1.956 -0.869 1.653 3.445 -0.607
H25 1.770 1.301 -1.174 0.726 2.081 0.082
H26 0.735 0.028 -1.512 -1.175 -0.582 -0.788

CP(C)[C@@H](C=O)/C=C/[N+](=O)[O-]

Energy above the relaxed shape: 0.683 eV

atom x y z Fx Fy Fz
C1 -1.499 1.656 -0.069 -0.518 1.859 0.911
P2 -0.583 1.044 1.410 0.270 0.679 -0.467
C3 -1.365 -0.557 1.640 -1.721 0.067 0.482
C4 0.987 0.480 0.549 0.333 1.460 -2.987
C5 1.907 0.082 1.562 1.341 -0.065 3.488
O6 2.045 -1.064 1.921 0.302 -0.446 -0.142
C7 0.834 -0.605 -0.498 -0.638 -0.125 2.312
C8 0.689 -0.332 -1.764 -0.584 0.522 -1.845
N9 0.377 -1.381 -2.732 1.364 -3.193 2.341
O10 0.397 -1.069 -3.881 -0.495 0.645 -1.808
O11 0.310 -2.590 -2.320 -0.345 2.505 -0.602
H12 -1.034 2.644 -0.421 -0.660 -1.522 0.313
H13 -2.552 1.892 0.282 1.173 -0.244 -0.461
H14 -1.546 0.901 -0.829 0.019 -0.160 -0.575
H15 -1.552 -1.098 0.699 -0.289 0.287 0.390
H16 -0.719 -1.170 2.241 0.219 -0.316 0.475
H17 -2.321 -0.326 2.240 1.288 -0.716 -1.067
H18 1.448 1.416 0.091 -0.843 -0.879 0.313
H19 2.397 0.889 2.216 -0.432 -0.532 -1.060
H20 0.704 -1.630 -0.114 0.216 0.581 -0.445
H21 0.756 0.633 -2.277 0.004 -0.408 0.437